## Computed conformers of C=C[C@H](Cl)C[C@@H](C=C)c1ccco1 (gas phase, atoms numbered as in the SMILES, hydrogens last, machine-learned potential, ±0.4 kJ/mol)

conformer	shape	relative energy (kJ/mol)
1	C1-C2-C3-Cl4 -120°; C2-C3-C5-C6 -64°; C3-C5-C6-C7 -179°; C5-C6-C7-C8 -114°; C5-C6-C9-C10 125°	0.00
2	C1-C2-C3-Cl4 -118°; C2-C3-C5-C6 -177°; C3-C5-C6-C7 61°; C5-C6-C7-C8 -111°; C5-C6-C9-C10 122°	0.12
3	C1-C2-C3-Cl4 -117°; C2-C3-C5-C6 -177°; C3-C5-C6-C7 62°; C5-C6-C7-C8 -115°; C5-C6-C9-C10 -130°	0.43
4	C1-C2-C3-Cl4 -119°; C2-C3-C5-C6 -64°; C3-C5-C6-C7 179°; C5-C6-C7-C8 2°; C5-C6-C9-C10 123°	1.90
5	C1-C2-C3-Cl4 -122°; C2-C3-C5-C6 -69°; C3-C5-C6-C7 176°; C5-C6-C7-C8 -115°; C5-C6-C9-C10 -77°	5.84